# Molecules in contact (computed, isolated molecules, best geometry found, against the relaxed molecules far apart, ±0.4 kJ/mol)

pair: binding energy (kJ/mol) | closest contact
- COCBr with fluoromethane (CF): 14 | H···F 2.39 Å